## Isomers of C11H15NO, calculated (gas phase, 298.15 K, ±1 kJ/mol)

isomer	relative enthalpy (kJ/mol)
CC[C@H]1N[C@H]1c1ccc(OC)cc1	0
CC[C@H]1N[C@@H]1c1ccc(OC)cc1	6